Acidities (computed, gas phase, 298.15 K, ±2 kJ/mol):

C=CC(OC=CCC)B(O)O:

| ion formed | atom | deprotonation enthalpy (kJ/mol) |
| --- | --- | --- |
| C=CC(OC=CCC)B([O-])O | O | 1479 |

Nc1cc(C2CC2)n[nH]1:

| ion formed | atom | deprotonation enthalpy (kJ/mol) |
| --- | --- | --- |
| Nc1cc(C2CC2)n[n-]1 | N | 1477 |
| [NH-]c1cc(C2CC2)n[nH]1 | N | 1508 |

O=C(O)C1CN(c2ccccc2)CCO1:

| ion formed | atom | deprotonation enthalpy (kJ/mol) |
| --- | --- | --- |
| O=C([O-])C1CN(c2ccccc2)CCO1 | O | 1412 |
| O=C(O)[C-]1CN(c2ccccc2)CCO1 | C | 1521 |

N#CC(CC(N)=O)OC(F)(F)F:

| ion formed | atom | deprotonation enthalpy (kJ/mol) |
| --- | --- | --- |
| N#CC(CC([NH-])=O)OC(F)(F)F | N | 1437 |
| N#C[C-](CC(N)=O)OC(F)(F)F | C | 1458 |

CCC1CCCC(N)N1:

| ion formed | atom | deprotonation enthalpy (kJ/mol) |
| --- | --- | --- |
| CCC1CCCC(N)[N-]1 | N | 1600 |
| CCC1CCCC([NH-])N1 | N | 1634 |

CC(=O)N=CC(F)(F)F:

| ion formed | atom | deprotonation enthalpy (kJ/mol) |
| --- | --- | --- |
| [CH2-]C(=O)N=CC(F)(F)F | C | 1464 |